Calculated positions (Å) and forces (eV/Å, ±0.009), distorted molecules. Atoms in the order of the SMILES, hydrogens last

O=C(O)CCC(=O)CCO

Energy above the relaxed shape: 1.512 eV

atom  x (Å)   y (Å)   z (Å)   Fx (eV/Å)  Fy (eV/Å)  Fz (eV/Å)
O1    -0.665  -3.037  -1.741  -1.218     0.654      -2.735
C2    -0.300  -3.076  -0.619  0.307      1.918      -0.440
O3    -0.073  -4.188  -0.050  0.856      -3.514     3.111
C4    0.040   -1.870  0.218   -1.622     -2.067     0.949
C5    -0.300  -0.651  -0.511  6.347      2.362      -0.717
C6    0.092   0.625   0.320   -3.461     -0.634     -8.191
O7    0.297   0.476   1.426   2.082      0.269      7.522
C8    -0.096  1.987   -0.434  0.026      -2.906     0.354
C9    0.028   3.051   0.504   -1.519     5.294      2.076
O10   1.239   3.213   1.212   0.544      -0.591     -0.673
H11   -0.332  -4.974  -0.556  0.038      0.730      -0.281
H12   -0.576  -1.977  1.134   0.537      0.141      -0.232
H13   1.070   -2.021  0.496   0.386      0.521      0.203
H14   -1.229  -0.513  -0.844  -3.802     0.032      -1.197
H15   0.393   -0.597  -1.434  -1.234     -0.073     1.022
H16   0.707   2.071   -1.102  1.091      -0.093     -1.390
H17   -1.042  1.996   -0.998  0.328      -0.092     0.320
H18   -0.098  4.067   -0.035  0.012      -1.525     0.762
H19   -0.749  3.044   1.309   0.023      -0.220     -0.867
H20   1.329   2.394   1.695   0.279      -0.205     0.403

CC(C)CC(=O)/N=C/[SiH3]

Energy above the relaxed shape: 0.162 eV

atom  x (Å)   y (Å)   z (Å)   Fx (eV/Å)  Fy (eV/Å)  Fz (eV/Å)
C1    -1.591  -2.183  0.961   -0.025     -0.016     0.013
C2    -0.592  -1.138  0.487   0.026      0.025      -0.004
C3    0.748   -1.782  0.152   -0.016     -0.028     -0.016
C4    -0.423  -0.056  1.558   0.000      -0.002     -0.021
C5    0.515   1.039   1.131   0.012      0.011      0.006
O6    1.516   1.359   1.726   -0.001     0.001      -0.005
N7    0.087   1.729   -0.039  0.013      0.007      -0.044
C8    0.943   1.853   -0.983  -0.037     -0.045     0.000
Si9   0.464   2.771   -2.552  -0.270     -1.239     -1.306
H10   -1.741  -2.952  0.204   0.003      0.001      -0.005
H11   -2.559  -1.734  1.184   0.012      -0.002     -0.004
H12   -1.230  -2.672  1.868   -0.003     0.008      -0.007
H13   -0.987  -0.661  -0.414  0.000      -0.004     0.009
H14   1.477   -1.051  -0.200  -0.001     -0.003     -0.002
H15   0.631   -2.539  -0.625  0.004      0.014      0.018
H16   1.168   -2.267  1.035   0.003      0.008      -0.002
H17   -1.392  0.400   1.769   -0.009     0.005      0.006
H18   -0.031  -0.488  2.477   0.006      -0.007     0.017
H19   1.940   1.407   -0.867  -0.004     0.011      -0.008
H20   1.583   3.641   -2.961  -0.023     -0.038     -0.022
H21   -0.753  3.553   -2.298  -0.007     -0.036     -0.028
H22   0.205   1.673   -3.722  0.318      1.326      1.407

C[S@](=O)N(CN)C(=O)O

Energy above the relaxed shape: 3.143 eV

atom  x (Å)   y (Å)   z (Å)   Fx (eV/Å)  Fy (eV/Å)  Fz (eV/Å)
C1    -1.701  -1.161  1.273   -7.107     1.027      -3.741
S2    -1.319  -1.016  -0.514  3.949      0.587      2.802
O3    -0.394  -2.156  -0.754  -1.401     0.371      -0.441
N4    0.076   0.267   0.061   -3.824     -0.570     -0.006
C5    1.362   -0.216  -0.003  2.048      2.434      -3.646
N6    1.904   -0.181  -1.384  3.501      8.117      4.985
C7    -0.370  1.494   0.024   -4.756     2.246      -2.503
O8    -1.721  1.724   -0.083  6.643      -0.496     0.951
O9    0.651   2.443   -0.238  -0.276     -4.990     0.359
H10   -0.996  -1.514  1.869   3.314      -1.497     2.157
H11   -2.603  -1.854  1.138   1.314      0.051      0.753
H12   -2.277  -0.275  1.623   1.134      -0.092     -0.281
H13   1.988   0.438   0.560   0.425      0.140      0.806
H14   1.390   -1.193  0.292   0.186      -2.465     1.023
H15   1.893   0.745   -1.907  -0.169     -1.669     1.551
H16   1.622   -0.819  -1.910  -3.244     -7.028     -5.467
H17   0.315   3.256   -0.063  -1.739     3.836      0.699

C[S@](=O)C[C@@H](N)C(C)(C)C

Energy above the relaxed shape: 0.470 eV

atom  x (Å)   y (Å)   z (Å)   Fx (eV/Å)  Fy (eV/Å)  Fz (eV/Å)
C1    0.360   1.359   2.944   -1.250     0.148      0.831
S2    -1.273  1.543   2.170   1.355      2.213      -0.107
O3    -2.114  0.455   2.624   -1.037     -1.706     0.551
C4    -0.759  1.238   0.485   -0.416     -1.499     -0.529
C5    -0.463  -0.284  0.212   -0.789     1.196      -1.715
N6    -1.751  -0.958  0.030   -0.930     2.604      1.369
C7    0.387   -0.472  -1.069  0.223      -0.218     -0.134
C8    0.524   -1.988  -1.362  -1.540     0.591      0.607
C9    1.793   0.061   -0.846  -0.169     0.905      3.309
C10   -0.234  0.231   -2.285  0.849      1.199      1.340
H11   0.725   0.374   2.766   0.308      -0.745     -0.042
H12   1.014   2.095   2.537   0.484      0.591      -0.246
H13   0.191   1.531   4.023   0.190      -0.121     -0.588
H14   -1.623  1.523   -0.133  0.326      -0.014     0.100
H15   0.088   1.878   0.270   0.051      0.145      0.025
H16   0.107   -0.675  1.008   0.723      -0.575     1.216
H17   -1.658  -1.920  0.004   0.476      -2.238     -0.175
H18   -2.301  -0.774  0.893   0.367      -0.099     -0.830
H19   -0.466  -2.385  -1.667  0.672      0.001      0.137
H20   1.225   -2.161  -2.134  0.650      -0.094     -1.003
H21   0.891   -2.523  -0.492  -0.111     -0.082     0.257
H22   1.781   1.167   -0.605  0.094      -1.121     -0.377
H23   2.279   -0.444  0.076   -0.690     0.665      -1.412
H24   2.422   -0.090  -1.667  0.903      -0.256     -1.328
H25   0.349   -0.013  -3.129  0.656      -0.287     -1.151
H26   -0.201  1.347   -2.190  -0.134     -0.919     0.040
H27   -1.224  -0.092  -2.443  -1.261     -0.287     -0.148

C=CS[C@H](C=C)COC

Energy above the relaxed shape: 6.971 eV

atom  x (Å)   y (Å)   z (Å)   Fx (eV/Å)  Fy (eV/Å)  Fz (eV/Å)
C1    2.098   1.705   -2.313  -5.072     -11.530    2.356
C2    0.958   0.941   -1.859  7.179      -0.921     -2.644
S3    1.245   -1.056  -1.746  5.891      4.166      -6.852
C4    0.169   -1.191  -0.675  -11.795    -1.385     9.163
C5    -1.462  -0.700  -1.178  3.408      8.616      11.169
C6    -2.222  0.372   -0.602  3.435      -3.740     -0.821
C7    0.371   -0.424  0.719   0.533      -7.059     0.158
O8    -0.524  -1.012  1.766   2.080      1.735      0.261
C9    -0.170  -0.426  3.056   -2.499     -1.087     1.457
H10   2.111   2.606   -2.320  -0.892     11.092     -0.307
H11   3.049   1.359   -2.475  1.854      -1.809     -0.205
H12   -0.020  1.273   -1.819  -1.755     0.500      0.409
H13   -0.101  -2.377  -0.322  1.046      3.100      -0.972
H14   -1.618  -1.238  -1.877  -3.090     -6.516     -9.091
H15   -3.230  0.413   -1.022  0.290      0.823      0.627
H16   -1.721  0.888   0.309   -1.655     -0.697     -1.781
H17   1.420   -0.676  0.883   0.195      -0.370     0.831
H18   0.384   0.552   0.830   -0.816     5.039      -0.460
H19   -0.213  0.657   3.194   -0.572     0.123      -0.884
H20   -0.833  -0.887  3.886   0.241      0.774      -1.778
H21   0.743   -0.657  3.527   1.993      -0.855     -0.638

OCCNC(=S)NS

Energy above the relaxed shape: 0.366 eV

atom  x (Å)   y (Å)   z (Å)   Fx (eV/Å)  Fy (eV/Å)  Fz (eV/Å)
O1    0.804   1.428   -1.497  0.159      -0.058     0.008
C2    -0.571  1.152   -1.627  2.824      -4.462     -2.920
C3    -0.967  -0.200  -1.053  0.038      -0.064     -0.105
N4    -0.520  -0.383  0.312   0.023      0.012      -0.024
C5    0.645   -0.945  0.639   -0.020     0.012      0.012
S6    1.751   -1.586  -0.437  0.006      -0.007     -0.001
N7    0.930   -1.003  1.982   0.028      -0.017     0.009
S8    -0.011  -0.375  3.226   -0.003     0.013      0.008
H9    1.293   0.596   -1.535  0.005      0.037      -0.021
H10   -1.036  1.855   -1.169  -3.052     4.652      3.048
H11   -0.887  1.174   -2.676  0.043      -0.097     -0.062
H12   -0.531  -1.002  -1.646  -0.020     -0.015     0.017
H13   -2.052  -0.303  -1.078  -0.006     -0.001     0.012
H14   -1.067  0.007   1.064   -0.010     -0.002     0.028
H15   1.829   -1.400  2.198   -0.012     0.007      -0.005
H16   0.456   0.888   3.235   -0.004     -0.011     -0.002